Electron affinities of radicals, calculated (isolated molecules, 298.15 K, machine-learned potential, ±0.5 kcal/mol)

radical                       anion                          electron affinity (kcal/mol)
CO[C](O)C(=O)OCC(C)(C)C       CO[C-](O)C(=O)OCC(C)(C)C       25.3
CSCC(C)[NH]                   CSCC(C)[NH-]                   25.9
C[N]c1cnc(F)o1                C[N-]c1cnc(F)o1                38.8
COC(=O)CN(C)C(=O)[CH]SC       COC(=O)CN(C)C(=O)[CH-]SC       40.6
[CH2]C(=O)NCC=CC[N+](=O)[O-]  [CH2-]C(=O)NCC=CC[N+](=O)[O-]  43.2
COC(=O)[CH]N(C)C(=O)CSC       COC(=O)[CH-]N(C)C(=O)CSC       46.7
[CH2]C(=O)c1csc(C(N)=O)n1     [CH2-]C(=O)c1csc(C(N)=O)n1     54.1
COC([O])C(=O)OCC(C)(C)C       COC([O-])C(=O)OCC(C)(C)C       65.8
[C]#CCC(C)(C)C(=O)OC          [C-]#CCC(C)(C)C(=O)OC          71.2
CC(=O)[N]CC=CC[N+](=O)[O-]    CC(=O)[N-]CC=CC[N+](=O)[O-]    74.2
CC(=O)c1csc(C([NH])=O)n1      CC(=O)c1csc(C([NH-])=O)n1      82.6
OB(O)C1=C(COc2ccccc2)N=N[N]1  OB(O)c1[n-]nnc1COc1ccccc1      90.6
[O]B(O)c1[nH]nnc1COc1ccccc1   [O-]B(O)c1[nH]nnc1COc1ccccc1   90.8